Distorted molecules: calculated positions (Å) and forces (kJ/mol/Å, ±0.9); atoms in the order of the SMILES, hydrogens last

CP(C)CN(C=O)Cc1ccccc1:

Energy above the relaxed shape: 78.4 kJ/mol

| atom | x (Å) | y (Å) | z (Å) | Fx (kJ/mol/Å) | Fy (kJ/mol/Å) | Fz (kJ/mol/Å) |
| --- | --- | --- | --- | --- | --- | --- |
| C1 | 1.891 | -3.143 | -0.829 | 63.2 | 252.8 | 370.4 |
| P2 | 0.485 | -2.107 | -1.309 | -68.7 | -49.0 | -86.4 |
| C3 | 0.999 | -1.723 | -3.022 | 0.2 | -176.5 | -59.4 |
| C4 | 0.953 | -0.506 | -0.598 | 132.3 | 16.9 | -61.9 |
| N5 | 0.764 | -0.487 | 0.794 | -21.8 | 35.2 | 266.0 |
| C6 | 1.784 | -0.351 | 1.728 | 213.5 | -45.2 | -718.6 |
| O7 | 1.702 | -0.255 | 2.869 | -76.3 | 42.0 | 537.7 |
| C8 | -0.600 | -0.426 | 1.331 | -1.2 | 109.8 | -28.4 |
| C9 | -1.265 | 0.960 | 1.055 | 202.8 | -144.5 | 177.1 |
| C10 | -2.319 | 1.017 | 0.205 | -59.3 | 49.8 | -61.6 |
| C11 | -2.907 | 2.244 | -0.052 | -85.9 | 62.7 | -60.7 |
| C12 | -2.441 | 3.388 | 0.562 | -38.6 | 83.7 | -40.3 |
| C13 | -1.379 | 3.302 | 1.435 | 73.3 | 68.3 | 100.8 |
| C14 | -0.770 | 2.107 | 1.725 | -80.1 | -113.5 | -120.4 |
| H15 | 1.839 | -4.098 | -1.204 | -2.4 | -202.5 | -91.3 |
| H16 | 2.847 | -2.631 | -1.012 | -14.9 | -35.0 | -34.9 |
| H17 | 1.862 | -3.203 | 0.347 | -8.1 | -13.3 | -203.0 |
| H18 | 2.036 | -1.405 | -3.087 | 4.3 | 23.6 | 0.5 |
| H19 | 0.912 | -2.676 | -3.620 | 12.3 | 83.5 | 53.8 |
| H20 | 0.326 | -1.036 | -3.491 | -26.1 | 59.9 | -20.1 |
| H21 | 2.017 | -0.309 | -0.833 | -28.3 | -5.1 | 20.2 |
| H22 | 0.397 | 0.284 | -1.083 | -34.1 | 25.0 | -17.3 |
| H23 | 2.829 | -0.349 | 1.169 | -149.8 | -3.9 | 69.7 |
| H24 | -0.493 | -0.603 | 2.408 | -25.4 | -0.8 | -32.9 |
| H25 | -1.192 | -1.200 | 0.848 | -7.3 | -10.4 | 14.3 |
| H26 | -2.665 | 0.139 | -0.300 | -15.5 | -39.8 | -11.5 |
| H27 | -3.740 | 2.343 | -0.747 | 19.8 | -20.9 | 13.9 |
| H28 | -2.861 | 4.382 | 0.342 | 6.9 | -69.5 | 10.0 |
| H29 | -1.000 | 4.168 | 1.963 | -15.6 | 22.8 | -19.7 |
| H30 | 0.064 | 2.035 | 2.386 | 30.7 | -5.9 | 33.9 |

C#CC[C@@H]1C(=O)OC[C@H]1Br:

Energy above the relaxed shape: 102.5 kJ/mol

| atom | x (Å) | y (Å) | z (Å) | Fx (kJ/mol/Å) | Fy (kJ/mol/Å) | Fz (kJ/mol/Å) |
| --- | --- | --- | --- | --- | --- | --- |
| C1 | -0.459 | 1.756 | 2.280 | -24.7 | 54.9 | 95.0 |
| C2 | 0.441 | 1.185 | 1.695 | 6.5 | 76.1 | 2.9 |
| C3 | 1.466 | 0.549 | 0.840 | -147.0 | -198.7 | 12.8 |
| C4 | 0.688 | -0.188 | -0.331 | 289.6 | 38.4 | -154.8 |
| C5 | 0.168 | 0.777 | -1.446 | -321.1 | -663.7 | 318.1 |
| O6 | 0.485 | 1.818 | -1.698 | 286.0 | 690.0 | -199.0 |
| O7 | -0.985 | 0.232 | -1.983 | -30.9 | 10.7 | -11.0 |
| C8 | -1.277 | -1.007 | -1.405 | 416.0 | -287.3 | -64.4 |
| C9 | -0.467 | -1.067 | -0.058 | -170.0 | 30.9 | 48.7 |
| Br10 | -0.020 | -2.880 | 0.476 | -2.8 | 19.2 | -12.6 |
| H11 | -1.134 | 2.328 | 2.964 | 96.0 | -101.5 | -122.5 |
| H12 | 2.206 | 1.232 | 0.410 | -26.9 | -14.0 | 31.5 |
| H13 | 1.936 | -0.309 | 1.425 | -20.8 | 128.9 | -65.4 |
| H14 | 1.507 | -0.773 | -0.891 | -109.9 | 45.8 | 71.7 |
| H15 | -0.805 | -1.880 | -2.078 | -110.1 | 171.9 | 114.9 |
| H16 | -2.274 | -1.238 | -1.248 | -195.6 | 22.2 | 2.3 |
| H17 | -1.107 | -0.678 | 0.777 | 65.8 | -24.2 | -68.6 |